# Calculated geometry (gas phase, Å, at the energy minimum)

27
C9H14BO2P
H 2.278 -2.391 3.000
H 3.503 -1.308 2.330
H -0.043 2.047 -2.265
H -3.009 -0.727 -2.846
C -0.700 -0.931 0.685
O 0.876 2.343 -2.173
H -2.755 1.885 0.271
H 2.856 0.494 0.770
H -2.480 -1.653 -1.429
B 1.539 1.706 -1.175
C 1.501 -0.888 1.672
P -1.592 0.644 -1.450
C -0.348 0.061 -0.237
C 0.206 -1.400 1.624
H -0.096 -2.170 2.323
C -2.167 -0.933 -2.185
C 2.483 -1.363 2.705
H 3.112 2.735 -1.593
C -3.015 1.041 -0.366
H -3.307 0.200 0.262
H -1.365 -1.368 -2.778
C 0.959 0.591 -0.212
H -3.861 1.330 -0.989
H -1.698 -1.350 0.672
H 2.426 -0.744 3.602
O 2.846 2.057 -0.969
C 1.851 0.093 0.750

Structure: Cc1ccc(P(C)C)c(B(O)O)c1